## Geometry (calculated, isolated molecules, Å, at the energy minimum)

35
C12H21NO
H 0.144 -1.778 -0.718
H 1.555 -1.639 0.348
C 0.776 1.503 -1.343
H -0.976 -2.918 1.181
H -0.089 3.486 -1.529
H 2.387 1.163 0.085
C 0.247 -3.240 3.464
C -0.024 -0.032 0.605
H -2.237 -1.718 -0.183
H -3.371 0.020 -1.189
H -0.334 -4.105 3.169
C -2.571 0.234 -0.486
H 0.611 0.419 1.368
H -0.572 2.367 -2.808
H 2.010 0.828 -2.973
C -0.418 -2.006 1.399
H -0.734 1.894 0.109
C 1.272 0.408 -2.287
C 0.294 -2.150 2.699
H 0.784 -3.297 4.399
H 1.591 2.734 0.254
H 1.751 -0.406 -1.746
H 1.053 3.067 -2.810
H -2.840 1.104 0.123
C -0.367 1.013 -0.444
H 0.889 -1.302 3.026
N -2.379 -0.892 0.383
H 2.701 2.441 -1.085
C 0.487 -1.451 0.262
H 0.451 0.001 -2.874
C -1.249 -0.704 1.288
O -1.430 0.553 -1.269
C 1.928 1.985 -0.465
H -1.597 -0.257 2.220
C 0.257 2.676 -2.174

Structure: C=C[C@@H]1C[C@@H]2[C@H]1NCO[C@@H]2C(C)(C)C

35
C12H21NO
H -0.585 -2.742 -0.075
C 2.119 -1.385 -1.758
H -0.553 -2.038 -1.695
C -0.293 1.906 -0.202
N 0.167 2.000 1.171
H 2.436 -3.381 0.085
H -4.055 2.283 2.325
H -2.340 -0.145 -1.272
H 0.394 -3.482 -1.343
H 0.037 0.409 -1.789
C 0.054 -2.530 -0.935
O 1.856 0.438 0.425
H -2.121 2.297 -1.282
H 2.509 -2.321 -2.160
C -3.490 1.776 1.556
H 1.673 1.212 2.341
H -0.458 1.483 1.777
C 0.741 -0.385 0.109
H 0.228 -0.674 1.041
C -1.742 0.306 -0.484
C 1.519 1.517 1.302
H -3.646 0.711 1.449
C -0.222 0.447 -0.732
C -1.839 1.842 -0.330
H 0.213 2.665 -0.798
H 2.957 -1.847 0.797
H 1.499 -2.651 1.391
H 2.225 2.306 1.047
C -2.654 2.445 0.762
H 1.550 -0.898 -2.550
C 1.255 -1.677 -0.533
H 2.958 -0.745 -1.494
H -1.947 -0.220 0.449
C 2.090 -2.433 0.499
H -2.534 3.514 0.905

Structure: C=C[C@@H]1C[C@H]2[C@@H]1NCO[C@@H]2C(C)(C)C

46
C16H24FNO3S
H 1.994 1.704 -2.248
H -0.744 1.082 0.051
H -3.462 -2.930 0.824
H -1.327 -4.090 1.064
H -6.040 0.045 -0.383
F -2.593 -3.249 -0.943
H -0.603 -0.639 1.628
C -4.137 -0.846 -0.546
H 1.637 -0.736 2.288
H -0.047 0.700 -2.369
C 3.896 -0.547 1.232
H -2.176 0.229 -1.601
C 1.655 1.373 -1.263
H 1.339 0.874 1.639
H -1.056 4.080 -0.016
C 1.070 2.613 -0.619
C 2.878 0.849 -0.501
C -2.585 -2.575 0.277
H -4.867 0.383 1.003
O 0.173 3.193 -1.435
H -1.461 -2.664 2.089
C 0.118 -0.693 0.809
H 2.520 -1.256 -0.167
C -1.358 -3.001 1.056
H 3.292 1.670 0.088
C -2.758 -1.079 0.001
O 5.752 -1.544 1.873
C 0.534 0.349 -1.515
C -0.451 0.109 -0.366
N 4.630 -1.565 1.026
C 2.650 -0.350 0.429
H -4.358 -1.320 -1.496
H 4.175 0.194 1.981
H 3.642 0.560 -1.224
H -1.103 4.734 -1.676
H 6.203 -2.357 1.635
C 1.446 -0.180 1.369
C -5.064 -0.102 0.056
C -1.702 -0.532 -0.977
S 0.252 -2.474 0.434
O 1.337 3.046 0.474
H 0.977 -0.605 -1.812
H -1.396 -1.337 -1.647
C -0.466 4.352 -0.888
H 0.275 5.092 -0.596
H -2.692 -0.560 0.963

Structure: C=C[C@@H]1C[C@@H]2C[C@@H](C(=O)OC)C[C@@H](/C=N/O)C[C@@H]2SC[C@@H]1F